## Computed bonds broken and formed (gas phase, 298.15 K, bond dissociation enthalpies in kcal/mol, ±0.5 kcal/mol)

C=CCCC(C)C(F)(F)F + BrBr (bromine) -> CC(CCBr)C(F)(F)F + C=CBr; broken C-C in C=CCCC(C)C(F)(F)F 100.5, Br-Br in BrBr (bromine) 46.0; formed C-Br in CC(CCBr)C(F)(F)F 71.0, C-Br in C=CBr 79.8; ΔH 146.5 - 150.8 = -4.3 kcal/mol

C=CCCC(C)N + OO (hydrogen peroxide) -> CC(N)CO + C=CCO (allyl alcohol); broken C-C in C=CCCC(C)N 75.4, O-O in OO (hydrogen peroxide) 50.1; formed C-O in CC(N)CO 97.1, C-O in C=CCO (allyl alcohol) 79.2; ΔH 125.5 - 176.3 = -50.8 kcal/mol

C=CCCC(C)OO + C (methane) -> CCC(C)OO + C=CC (propene); broken C-C in C=CCCC(C)OO 75.6, C-H in C (methane) 104.7; formed C-C in CCC(C)OO 90.4, C-H in C=CC (propene) 87.4; ΔH 180.3 - 177.8 = 2.5 kcal/mol

C=CCCC(C)S + Br (hydrogen bromide) -> C=CCBr + CC(C)S; broken C-C in C=CCCC(C)S 74.2, Br-H in Br (hydrogen bromide) 87.2; formed C-Br in C=CCBr 56.1, C-H in CC(C)S 100.6; ΔH 161.4 - 156.7 = 4.7 kcal/mol

C=CCCC(C)c1ccccc1 + Br (hydrogen bromide) -> CC(CBr)c1ccccc1 + C=CC (propene); broken C-C in C=CCCC(C)c1ccccc1 75.8, Br-H in Br (hydrogen bromide) 87.2; formed C-Br in CC(CBr)c1ccccc1 71.5, C-H in C=CC (propene) 87.4; ΔH 163.0 - 158.9 = 4.1 kcal/mol